Conformers of OCCN(O)c1ccc(F)c(S)c1, computed (gas phase, atoms numbered as in the SMILES, hydrogens last, machine-learned potential, ±0.1 kcal/mol)

conformer: shape | energy above the lowest (kcal/mol)
1: H14-O1-C2-C3 -47°; O1-C2-C3-N4 60°; C2-C3-N4-O5 77°; C3-N4-O5-H19 -128°; C3-N4-C6-C7 -114° | 0.00
2: H14-O1-C2-C3 46°; O1-C2-C3-N4 -81°; C2-C3-N4-O5 64°; C3-N4-O5-H19 -137°; C3-N4-C6-C7 74°; hydrogen bond O1-H···O5 2.07 Å | 0.85
3: H14-O1-C2-C3 171°; O1-C2-C3-N4 -60°; C2-C3-N4-O5 83°; C3-N4-O5-H19 -68°; C3-N4-C6-C7 -123°; hydrogen bond O5-H···O1 1.99 Å | 1.30
4: H14-O1-C2-C3 -166°; O1-C2-C3-N4 57°; C2-C3-N4-O5 -77°; C3-N4-O5-H19 55°; C3-N4-C6-C7 43°; hydrogen bond O5-H···O1 1.95 Å | 1.43